# Electron affinities of radicals, calculated (gas phase, 298.15 K, from a machine-learned potential, ±1.8 kJ/mol)

radical: anion, electron affinity (kJ/mol)
[NH]N1CCC([N+](=O)[O-])C1: [NH-]N1CCC([N+](=O)[O-])C1, 71.6
C[C](Cl)S(C)=O: C[C-](Cl)S(C)=O, 173.6
[CH2]S(=O)C(C)Cl: [CH2-]S(=O)C(C)Cl, 193.0